# Bond strengths, computed (isolated molecules, 298.15 K, some bonds left out, machine-learned potential, ±0.5 kcal/mol)

## CC(=O)Nc1cc(C(F)(F)F)c(S(C)(=O)=O)o1

bond: radicals formed | bond dissociation enthalpy (kcal/mol)
C-H: CC(=O)Nc1[c]c(C(F)(F)F)c(S(C)(=O)=O)o1 + [H] | 123.0
C-N: CC([NH])=O + CS(=O)(=O)c1o[c]cc1C(F)(F)F | 119.6
C-F: CC(=O)Nc1cc([C](F)F)c(S(C)(=O)=O)o1 + [F] | 118.7
C-C: CC(=O)Nc1c[c]c(S(C)(=O)=O)o1 + F[C](F)F | 113.9
C-H: [CH2]S(=O)(=O)c1oc(NC(C)=O)cc1C(F)(F)F + [H] | 103.6
C-H: [CH2]C(=O)Nc1cc(C(F)(F)F)c(S(C)(=O)=O)o1 + [H] | 97.9
C-C: [CH3] + CS(=O)(=O)c1oc(N[C]=O)cc1C(F)(F)F | 91.0
N-H: CC(=O)[N]c1cc(C(F)(F)F)c(S(C)(=O)=O)o1 + [H] | 90.5
C-S: CC(=O)Nc1cc(C(F)(F)F)[c]o1 + C[S](=O)=O | 84.8
C-N: C[C]=O + CS(=O)(=O)c1oc([NH])cc1C(F)(F)F | 75.0
C-S: CC(=O)Nc1cc(C(F)(F)F)c([S](=O)=O)o1 + [CH3] | 73.5

## CBc1ccc(N)cc1

C-B: [BH]C + Nc1cc[c]cc1 | 122.0
C-B: [CH3] + [BH]c1ccc(N)cc1 | 104.5
C-H: [CH2]Bc1ccc(N)cc1 + [H] | 95.0
N-H: CBc1ccc([NH])cc1 + [H] | 92.6

## Fc1c[nH]c(Cc2ccccc2)n1

C-F: [F] + [c]1c[nH]c(Cc2ccccc2)n1 | 129.7
C-H: Fc1[c][nH]c(Cc2ccccc2)n1 + [H] | 122.4
C-H: Fc1c[nH]c(Cc2cc[c]cc2)n1 + [H] | 113.1
C-H: Fc1c[nH]c(Cc2c[c]ccc2)n1 + [H] | 112.8
C-H: Fc1c[nH]c(Cc2[c]cccc2)n1 + [H] | 112.8
C-C: Fc1c[nH][c]n1 + [CH2]c1ccccc1 | 99.3
C-C: [CH2]c1nc(F)c[nH]1 + [c]1ccccc1 | 90.7
N-H: FC1=C[N]C(Cc2ccccc2)=N1 + [H] | 90.6
C-H: Fc1c[nH]c([CH]c2ccccc2)n1 + [H] | 80.5

## COCS(=O)(=O)NCC(=O)O

O-H: COCS(=O)(=O)NCC([O])=O + [H] | 110.2
C-O: COCS(=O)(=O)NC[C]=O + [OH] | 109.3
N-H: COCS(=O)(=O)[N]CC(=O)O + [H] | 105.1
C-H: [CH2]OCS(=O)(=O)NCC(=O)O + [H] | 97.9
C-H: CO[CH]S(=O)(=O)NCC(=O)O + [H] | 94.1
C-H: COCS(=O)(=O)N[CH]C(=O)O + [H] | 87.0
C-C: [CH2]NS(=O)(=O)COC + O=[C]O | 86.4
C-O: [CH3] + [O]CS(=O)(=O)NCC(=O)O | 85.5
C-O: C[O] + [CH2]S(=O)(=O)NCC(=O)O | 85.3
C-N: COCS([NH])(=O)=O + [CH2]C(=O)O | 85.0
N-S: COC[S](=O)=O + [NH]CC(=O)O | 72.5
C-S: [CH2]OC + O=C(O)CN[S](=O)=O | 68.9